Geometry (calculated, isolated molecules, Å, at the energy minimum)

25
C9H13NOS
H 0.2634 2.5373 2.8512
H 1.1040 2.2848 0.7778
C 1.6210 -1.7594 -1.6554
H -1.3216 2.3001 3.5874
C 0.5006 -2.0912 -2.6344
H -2.6858 0.3950 1.6800
H 2.3162 1.0069 -1.1644
H -2.4189 0.3206 3.4367
N -0.7014 0.7551 2.3565
C 0.9284 1.2476 0.5444
O 0.2073 -3.2402 -2.8759
C 1.2212 -0.7558 -0.6226
H -0.7484 -0.3641 -2.5209
H -1.2023 2.7627 1.8751
C 1.5931 0.5477 -0.5053
H -0.8944 -1.2935 -4.0349
C 0.0502 0.4491 1.2318
C -0.2060 -0.9282 -3.2798
C -0.7445 2.1676 2.6758
H -1.8525 -0.9908 2.4094
H 0.5186 -0.2456 -3.7247
S 0.0311 -1.1587 0.5709
H 1.9575 -2.6974 -1.2162
C -1.9863 0.0873 2.4667
H 2.4495 -1.3368 -2.2295
SMILES: CC(=O)Cc1ccc(N(C)C)s1